## Computed weakest bonds (isolated molecules, 298.15 K, ±2 kJ/mol)

molecule	weakest bond	bond dissociation enthalpy (kJ/mol)
CC(=O)OOCC(C)C	O-O	151
COCCOO	O-O	188
C=C(C)CCOO	O-O	188
O=[N+]([O-])NC(=S)NCF	N-N	153
O=[N+]([O-])OC1CC(C(F)(F)F)CO1	N-O	168
COOCC(=O)OCC(N)=O	O-O	169